## Conformers (computed, isolated molecules, atoms numbered as in the SMILES, hydrogens last, from a machine-learned potential, ±0.004 eV)

### COC(=O)/C=C\C[C@@H]1CO1

conformer: shape | energy above the lowest (eV)
- 1: C1-O2-C3-O4 1°; O2-C3-C5-C6 167°; C5-C6-C7-C8 92°; C6-C7-C8-C9 143° | 0.000
- 2: C1-O2-C3-O4 0°; O2-C3-C5-C6 -180°; C5-C6-C7-C8 123°; C6-C7-C8-C9 139° | 0.001
- 3: C1-O2-C3-O4 0°; O2-C3-C5-C6 171°; C5-C6-C7-C8 101°; C6-C7-C8-C9 -99° | 0.016
- 4: C1-O2-C3-O4 0°; O2-C3-C5-C6 -171°; C5-C6-C7-C8 -86°; C6-C7-C8-C9 -88° | 0.022

### COC(=O)/C=C/CCC(C)=O

- 1: C1-O2-C3-O4 -1°; O2-C3-C5-C6 -179°; C5-C6-C7-C8 120°; C6-C7-C8-C9 179°; C7-C8-C9-C10 180° | 0.000
- 2: C1-O2-C3-O4 0°; O2-C3-C5-C6 -179°; C5-C6-C7-C8 110°; C6-C7-C8-C9 -74°; C7-C8-C9-C10 162° | 0.003
- 3: C1-O2-C3-O4 0°; O2-C3-C5-C6 -180°; C5-C6-C7-C8 -1°; C6-C7-C8-C9 -180°; C7-C8-C9-C10 -180° | 0.005
- 4: C1-O2-C3-O4 0°; O2-C3-C5-C6 -179°; C5-C6-C7-C8 117°; C6-C7-C8-C9 69°; C7-C8-C9-C10 -168° | 0.005
- 5: C1-O2-C3-O4 0°; O2-C3-C5-C6 0°; C5-C6-C7-C8 0°; C6-C7-C8-C9 180°; C7-C8-C9-C10 -180° | 0.027